Tautomers, computed (gas phase, 298.15 K, machine-learned potential, ±0.5 kcal/mol)

tautomer A,tautomer B,ΔH (A to B) (kcal/mol),ΔG (A to B) (kcal/mol)
CC(=O)NC(C=O)CC#N,C=C(O)NC(=CO)CC#N,30.0,30.8
CC(=O)NC(C=O)CC#N,CC(O)=NC(=CO)CC#N,16.8,17.4
CC(=O)NC(C=O)CC#N,C=C(O)NC(C=O)CC#N,25.7,26.6
CC(=O)NC(C=O)CC#N,CC(=O)NC(=CO)CC#N,3.3,4.1